Conformers, computed (gas phase, atoms numbered as in the SMILES, hydrogens last, ±0.1 kcal/mol)

Nc1cc(C2CCC2)no1:

conformer: shape | ΔE (kcal/mol)
1: H11-N1-C2-C3 28°; C3-C4-C5-C6 -52° | 0.00
2: H11-N1-C2-C3 -159°; C3-C4-C5-C6 179° | 0.30
3: H11-N1-C2-C3 28°; C3-C4-C5-C6 -126° | 0.82
4: H11-N1-C2-C3 -159°; C3-C4-C5-C6 -52° | 1.14

Nc1cc(CO)on1:

1: H9-N1-C2-C3 -40°; C3-C4-C5-O6 112°; C4-C5-O6-H14 58° | 0.00
2: H9-N1-C2-C3 -39°; C3-C4-C5-O6 6°; C4-C5-O6-H14 -176° | 0.87

Nc1cc(OC(F)(F)F)no1:

1: H12-N1-C2-C3 161°; C3-C4-O5-C6 179°; C4-O5-C6-F7 -180° | 0.00
2: H12-N1-C2-C3 161°; C3-C4-O5-C6 1°; C4-O5-C6-F7 180° | 0.20

Nc1cc(S)on1:

1: H8-N1-C2-C3 168°; C3-C4-S5-H11 -179° | 0.00
2: H8-N1-C2-C3 40°; C3-C4-S5-H11 1° | 0.81

Nc1ccc(-c2cc(-c3ccco3)on2)cc1:

1: H18-N1-C2-C3 157°; C4-C5-C6-C7 173°; C7-C8-C9-C10 180° | 0.00
2: H18-N1-C2-C3 -157°; C4-C5-C6-C7 -11°; C7-C8-C9-C10 0° | 1.83

Nc1ccc(-c2cc(-c3cccs3)no2)cc1:

1: H18-N1-C2-C3 157°; C4-C5-C6-C7 178°; C7-C8-C9-C10 -1° | 0.00
2: H18-N1-C2-C3 158°; C4-C5-C6-C7 2°; C7-C8-C9-C10 180° | 0.38